## Computed conformers (gas phase, atoms numbered as in the SMILES, hydrogens last, ±0.1 kcal/mol)

### NC(=O)[C@@H]1COC(=O)[C@H]1[N+](=O)[O-]

conformer: shape, ΔE (kcal/mol)
1: H13-N1-C2-O3 5°; N1-C2-C4-C5 -160°; C7-C9-N10-O11 100°, 0.00
2: H13-N1-C2-O3 -1°; N1-C2-C4-C5 153°; C7-C9-N10-O11 40°; hydrogen bond N1-H···O12 2.16 Å, 0.88
3: H13-N1-C2-O3 171°; N1-C2-C4-C5 -87°; C7-C9-N10-O11 70°, 2.37
4: H13-N1-C2-O3 175°; N1-C2-C4-C5 40°; C7-C9-N10-O11 64°, 3.24

### NC(=O)[C@@H]1COC(=O)[C@@H]1c1ccncc1

1: H16-N1-C2-O3 12°; N1-C2-C4-C5 -152°; C7-C9-C10-C11 148°, 0.00
2: H16-N1-C2-O3 11°; N1-C2-C4-C5 177°; C7-C9-C10-C11 -75°, 0.94
3: H16-N1-C2-O3 171°; N1-C2-C4-C5 53°; C7-C9-C10-C11 -155°, 1.07
4: H16-N1-C2-O3 1°; N1-C2-C4-C5 48°; C7-C9-C10-C11 9°, 1.14
5: H16-N1-C2-O3 -11°; N1-C2-C4-C5 27°; C7-C9-C10-C11 -26°, 1.42

### NC(=O)[C@@H]1COC(=O)[C@H]1c1ccncc1

1: H16-N1-C2-O3 171°; N1-C2-C4-C5 -124°; C7-C9-C10-C11 30°, 0.00
2: H16-N1-C2-O3 5°; N1-C2-C4-C5 -121°; C7-C9-C10-C11 36°, 0.01
3: H16-N1-C2-O3 -175°; N1-C2-C4-C5 32°; C7-C9-C10-C11 9°, 2.41
4: H16-N1-C2-O3 -3°; N1-C2-C4-C5 34°; C7-C9-C10-C11 112°, 3.29
5: H16-N1-C2-O3 -4°; N1-C2-C4-C5 -169°; C7-C9-C10-C11 -138°, 3.43

### N[C@@H]1C(=O)OC[C@@H]1C1CCC1

1: H12-N1-C2-C3 -34°; C6-C7-C8-C9 64°, 0.00
2: H12-N1-C2-C3 -57°; C6-C7-C8-C9 176°, 0.67
3: H12-N1-C2-C3 -152°; C6-C7-C8-C9 67°, 1.27
4: H12-N1-C2-C3 56°; C6-C7-C8-C9 70°, 1.45
5: H12-N1-C2-C3 -175°; C6-C7-C8-C9 75°, 1.50